Bonds broken and formed, calculated (gas phase, 298.15 K, bond dissociation enthalpies in kJ/mol, machine-learned potential, ±1.8 kJ/mol)

OB(O)N1CC1 + O → OB(O)N1CC1O + [H][H]; broken C-H in OB(O)N1CC1 430.6, O-H in O 496.4; formed C-O in OB(O)N1CC1O 430.5, H-H in [H][H] 435.4; ΔH 927.0 - 865.9 = 61.1 kJ/mol